Computed isomers (isolated molecules, 298.15 K, machine-learned potential, ±1.3 kJ/mol)

C8H11NO4:

| isomer | ΔH relative to the lowest isomer listed (kJ/mol) |
| --- | --- |
| CC(=O)C[C@H]1C(=O)N[C@H]1OC(C)=O | 0 |
| CC(=O)C[C@H]1C(=O)N[C@@H]1OC(C)=O | 3 |

C6H7NOS:

| isomer | ΔH relative to the lowest isomer listed (kJ/mol) |
| --- | --- |
| c1snc2c1CCCO2 | 0 |
| c1snc2c1COCC2 | 19 |
| c1scc2c1COCN2 | 48 |
| c1onc2c1CCCS2 | 106 |